## Heats of reaction, computed (gas phase, 298.15 K, ±0.7 kcal/mol)

{"reaction": "CSCCc1cccc(Cc2ccccc2)c1 + ClCl (chlorine) = CSCCc1cc(Cl)cc(Cc2ccccc2)c1 + Cl (hydrogen chloride)", "reaction_enthalpy_kcal_per_mol": -29.8}
{"reaction": "CSCCc1cccc(Cc2ccccc2)c1 + O[N+](=O)[O-] (nitric acid) = CSCCc1cccc(Cc2ccccc2)c1[N+](=O)[O-] + O (water)", "reaction_enthalpy_kcal_per_mol": -27.5}
{"reaction": "CSCCc1cccc(Cc2ccccc2)c1 + OO (hydrogen peroxide) = CS(=O)CCc1cccc(Cc2ccccc2)c1 + O (water)", "reaction_enthalpy_kcal_per_mol": -51.9}
{"reaction": "CSCCc1cccc(Cc2ccccc2)c1 + ClCl (chlorine) = CSCCc1cccc(Cc2ccccc2Cl)c1 + Cl (hydrogen chloride)", "reaction_enthalpy_kcal_per_mol": -29.8}
{"reaction": "CSCCc1cccc(Cc2ccccc2)c1 + C (methane) = CSCCc1cccc(C)c1 + Cc1ccccc1 (toluene)", "reaction_enthalpy_kcal_per_mol": 3.9}
{"reaction": "CSCCc1cccc(Cc2ccccc2)c1 + ClCl (chlorine) = CSC(Cl)Cc1cccc(Cc2ccccc2)c1 + Cl (hydrogen chloride)", "reaction_enthalpy_kcal_per_mol": -29.3}
{"reaction": "CSCCc1cccc(Cc2ccccc2)c1 + O[N+](=O)[O-] (nitric acid) = CSCCc1cc(Cc2ccccc2)ccc1[N+](=O)[O-] + O (water)", "reaction_enthalpy_kcal_per_mol": -28.3}
{"reaction": "CSCCc1cccc(Cc2ccccc2)c1 + C (methane) = CCSC + Cc1cccc(Cc2ccccc2)c1", "reaction_enthalpy_kcal_per_mol": 4.7}
{"reaction": "CSCCc1cccc(Cl)c1 + O[N+](=O)[O-] (nitric acid) = CSCCc1cccc(Cl)c1[N+](=O)[O-] + O (water)", "reaction_enthalpy_kcal_per_mol": -24.0}
{"reaction": "CSCCc1cccc(Cl)c1 + ClCl (chlorine) = CSCC(Cl)c1cccc(Cl)c1 + Cl (hydrogen chloride)", "reaction_enthalpy_kcal_per_mol": -29.9}
{"reaction": "CSCCc1cccc(Cl)c1 + O[N+](=O)[O-] (nitric acid) = CSCCc1cc(Cl)cc([N+](=O)[O-])c1 + O (water)", "reaction_enthalpy_kcal_per_mol": -29.3}
{"reaction": "CSCCc1cccc(Cl)c1 + C (methane) = CCc1cccc(Cl)c1 + CSC (dimethyl sulfide)", "reaction_enthalpy_kcal_per_mol": 3.7}
{"reaction": "CSCCc1cccc(Cl)c1 + OO (hydrogen peroxide) = CS(=O)CCc1cccc(Cl)c1 + O (water)", "reaction_enthalpy_kcal_per_mol": -52.9}
{"reaction": "CSCCc1cccc(Cl)c1 + ClCl (chlorine) = CSCCc1cccc(Cl)c1Cl + Cl (hydrogen chloride)", "reaction_enthalpy_kcal_per_mol": -27.8}
{"reaction": "CSCCc1cccc(Cl)c1 + C (methane) = CCSC + Cc1cccc(Cl)c1", "reaction_enthalpy_kcal_per_mol": 3.3}
{"reaction": "CSCCc1cccc(Cl)c1 + ClCl (chlorine) = CSC(Cl)Cc1cccc(Cl)c1 + Cl (hydrogen chloride)", "reaction_enthalpy_kcal_per_mol": -29.6}
{"reaction": "CSCCc1cccc(F)c1 + ClCl (chlorine) = CSCC(Cl)c1cccc(F)c1 + Cl (hydrogen chloride)", "reaction_enthalpy_kcal_per_mol": -30.0}
{"reaction": "CSCCc1cccc(F)c1 + C (methane) = CCSC + Cc1cccc(F)c1", "reaction_enthalpy_kcal_per_mol": 3.2}
{"reaction": "CSCCc1cccc(F)c1 + O[N+](=O)[O-] (nitric acid) = CSCCc1ccc([N+](=O)[O-])c(F)c1 + O (water)", "reaction_enthalpy_kcal_per_mol": -23.5}
{"reaction": "CSCCc1cccc(F)c1 + ClCl (chlorine) = CSC(Cl)Cc1cccc(F)c1 + Cl (hydrogen chloride)", "reaction_enthalpy_kcal_per_mol": -29.7}
{"reaction": "CSCCc1cccc(F)c1 + OO (hydrogen peroxide) = CS(=O)CCc1cccc(F)c1 + O (water)", "reaction_enthalpy_kcal_per_mol": -52.9}
{"reaction": "CSCCc1cccc(F)c1 + C (methane) = CCc1cccc(F)c1 + CSC (dimethyl sulfide)", "reaction_enthalpy_kcal_per_mol": 3.6}
{"reaction": "CSCCc1cccc(F)c1 + O[N+](=O)[O-] (nitric acid) = CSCCc1cc(F)cc([N+](=O)[O-])c1 + O (water)", "reaction_enthalpy_kcal_per_mol": -29.4}
{"reaction": "CSCCc1cccc(F)c1 + ClCl (chlorine) = CSCCc1ccc(Cl)c(F)c1 + Cl (hydrogen chloride)", "reaction_enthalpy_kcal_per_mol": -26.7}
{"reaction": "CSCCc1cccc(O)c1 + ClCl (chlorine) = CSC(Cl)Cc1cccc(O)c1 + Cl (hydrogen chloride)", "reaction_enthalpy_kcal_per_mol": -29.7}
{"reaction": "CSCCc1cccc(O)c1 + ClCl (chlorine) = Oc1cccc(CCSCCl)c1 + Cl (hydrogen chloride)", "reaction_enthalpy_kcal_per_mol": -28.3}
{"reaction": "CSCCc1cccc(O)c1 + ClCl (chlorine) = CSCCc1cccc(O)c1Cl + Cl (hydrogen chloride)", "reaction_enthalpy_kcal_per_mol": -31.2}
{"reaction": "CSCCc1cccc(O)c1 + O[N+](=O)[O-] (nitric acid) = CSCCc1cc(O)ccc1[N+](=O)[O-] + O (water)", "reaction_enthalpy_kcal_per_mol": -29.2}
{"reaction": "CSCCc1cccc(O)c1 + OO (hydrogen peroxide) = CS(=O)CCc1cccc(O)c1 + O (water)", "reaction_enthalpy_kcal_per_mol": -53.3}
{"reaction": "CSCCc1cccc(O)c1 + O[N+](=O)[O-] (nitric acid) = CSCCc1cccc(O)c1[N+](=O)[O-] + O (water)", "reaction_enthalpy_kcal_per_mol": -30.3}
{"reaction": "CSCCc1cccc(O)c1 + ClCl (chlorine) = CSCCc1ccc(Cl)c(O)c1 + Cl (hydrogen chloride)", "reaction_enthalpy_kcal_per_mol": -30.5}
{"reaction": "CSCCc1cccc(O)c1 + C (methane) = CCc1cccc(O)c1 + CSC (dimethyl sulfide)", "reaction_enthalpy_kcal_per_mol": 4.0}